Bonds broken and formed (computed, isolated molecules, 298.15 K, bond dissociation enthalpies in kJ/mol, ±2 kJ/mol)

ClCC1CCC1CCl + hydrogen ([H][H]) -> hydrogen chloride (Cl) + CC1CCC1CCl
Broken: Cl-C in ClCC1CCC1CCl 353.5, H-H in hydrogen ([H][H]) 435.4
Formed: Cl-H in hydrogen chloride (Cl) 431.1, C-H in CC1CCC1CCl 420.1
ΔH = 788.9 - 851.2 = -62.3 kJ/mol

COc1ccncc1CN + hydrogen chloride (Cl) -> chloromethane (CCl) + NCc1cnccc1O
Broken: C-O in COc1ccncc1CN 292.3, Cl-H in hydrogen chloride (Cl) 431.1
Formed: C-Cl in chloromethane (CCl) 349.7, O-H in NCc1cnccc1O 407.8
ΔH = 723.4 - 757.5 = -34.1 kJ/mol